# Electron affinities of radicals (computed, isolated molecules, 298.15 K, ±2 kJ/mol)

{"radical": "CCC[C](C)C(=O)OO", "anion": "CCC[C-](C)C(=O)OO", "electron_affinity_kj_per_mol": 186.3}
{"radical": "CCCC(C)C(=O)O[O]", "anion": "CCCC(C)C(=O)O[O-]", "electron_affinity_kj_per_mol": 239.2}
{"radical": "CCCC[C](C)C(=O)O", "anion": "CCCC[C-](C)C(=O)O", "electron_affinity_kj_per_mol": 155.8}
{"radical": "CCCCC(C)C([O])=O", "anion": "CCCCC(C)C(=O)[O-]", "electron_affinity_kj_per_mol": 330.0}